Reaction enthalpies from bond strengths, calculated (gas phase, 298.15 K, bond dissociation enthalpies in kcal/mol, machine-learned potential, ±0.5 kcal/mol)

O=P(O)(O)OCCF + S → FCS + COP(=O)(O)O
Broken: C-C in O=P(O)(O)OCCF 92.7, S-H in S 90.9
Formed: C-S in FCS 75.8, C-H in COP(=O)(O)O 100.1
ΔH = 183.6 - 175.9 = 7.7 kcal/mol